## Bonds broken and formed (calculated, isolated molecules, 298.15 K, bond dissociation enthalpies in kJ/mol, ±2 kJ/mol)

CCCC(=O)C(C)=O + methane, C -> CCCC(C)=O + acetaldehyde, CC=O
Broken: C-C in CCCC(=O)C(C)=O 307.6, C-H in methane, C 438.0
Formed: C-C in CCCC(C)=O 352.7, C-H in acetaldehyde, CC=O 372.9
ΔH = 745.6 - 725.6 = 20.0 kJ/mol